Conformers (calculated, gas phase, atoms numbered as in the SMILES, hydrogens last, from a machine-learned potential, ±0.4 kJ/mol):

CO[C@](O)(CNC(C)=O)c1cccs1

conformer	shape	ΔE (kJ/mol)
1	C1-O2-C3-O4 -54°; O2-C3-O4-H18 -98°; O2-C3-C5-N6 178°; C3-C5-N6-C7 -83°; C5-N6-C7-C8 -178°; hydrogen bond O4-H···O9 1.92 Å	0.0
2	C1-O2-C3-O4 -54°; O2-C3-O4-H18 -95°; O2-C3-C5-N6 49°; C3-C5-N6-C7 75°; C5-N6-C7-C8 179°; hydrogen bond O4-H···O9 1.79 Å	0.2
3	C1-O2-C3-O4 -58°; O2-C3-O4-H18 -76°; O2-C3-C5-N6 61°; C3-C5-N6-C7 136°; C5-N6-C7-C8 171°	10.8
4	C1-O2-C3-O4 47°; O2-C3-O4-H18 -112°; O2-C3-C5-N6 -177°; C3-C5-N6-C7 -82°; C5-N6-C7-C8 180°; hydrogen bond O4-H···O9 1.88 Å	13.0
5	C1-O2-C3-O4 60°; O2-C3-O4-H18 63°; O2-C3-C5-N6 -60°; C3-C5-N6-C7 111°; C5-N6-C7-C8 -177°	14.7

CO[C@](O)(CO)B(O)O

conformer	shape	ΔE (kJ/mol)
1	C1-O2-C3-O4 -65°; O2-C3-O4-H13 -75°; O2-C3-C5-O6 64°; C3-C5-O6-H16 -62°; O2-C3-B7-O8 56°; hydrogen bond O4-H···O6 2.20 Å; hydrogen bond O9-H···O4 2.14 Å	0.0
2	C1-O2-C3-O4 -68°; O2-C3-O4-H13 106°; O2-C3-C5-O6 -58°; C3-C5-O6-H16 59°; O2-C3-B7-O8 77°; hydrogen bond O4-H···O9 2.22 Å; hydrogen bond O8-H···O6 1.96 Å	0.9
3	C1-O2-C3-O4 -57°; O2-C3-O4-H13 -77°; O2-C3-C5-O6 66°; C3-C5-O6-H16 -62°; O2-C3-B7-O8 41°; hydrogen bond O4-H···O6 2.17 Å; hydrogen bond O9-H···O4 2.23 Å	4.2

CO[C@](O)(CO)C(=O)O

conformer	shape	ΔE (kJ/mol)
1	C1-O2-C3-O4 -60°; O2-C3-O4-H13 108°; O2-C3-C5-O6 -53°; C3-C5-O6-H16 64°; O2-C3-C7-O8 -108°; hydrogen bond O4-H···O8 2.02 Å; hydrogen bond O9-H···O6 1.83 Å	0.0
2	C1-O2-C3-O4 -60°; O2-C3-O4-H13 112°; O2-C3-C5-O6 -178°; C3-C5-O6-H16 -60°; O2-C3-C7-O8 -117°; hydrogen bond O4-H···O8 2.02 Å	8.7
3	C1-O2-C3-O4 -61°; O2-C3-O4-H13 111°; O2-C3-C5-O6 -59°; C3-C5-O6-H16 -168°; O2-C3-C7-O8 -112°; hydrogen bond O4-H···O8 2.00 Å; hydrogen bond O9-H···O6 1.83 Å	13.5
4	C1-O2-C3-O4 -60°; O2-C3-O4-H13 127°; O2-C3-C5-O6 -54°; C3-C5-O6-H16 50°; O2-C3-C7-O8 -135°; hydrogen bond O4-H···O8 2.02 Å	17.0
5	C1-O2-C3-O4 72°; O2-C3-O4-H13 62°; O2-C3-C5-O6 -48°; C3-C5-O6-H16 -62°; O2-C3-C7-O8 103°; hydrogen bond O6-H···O8 2.16 Å	18.0

CO[C@](O)(CO)CC#N

conformer	shape	ΔE (kJ/mol)
1	C1-O2-C3-O4 -54°; O2-C3-O4-H13 -80°; O2-C3-C5-O6 66°; C3-C5-O6-H16 -64°; O2-C3-C7-C8 170°; hydrogen bond O4-H···O6 2.19 Å	0.0
2	C1-O2-C3-O4 -55°; O2-C3-O4-H13 -74°; O2-C3-C5-O6 64°; C3-C5-O6-H16 -62°; O2-C3-C7-C8 -76°; hydrogen bond O4-H···O6 2.24 Å	4.1
3	C1-O2-C3-O4 43°; O2-C3-O4-H13 -137°; O2-C3-C5-O6 155°; C3-C5-O6-H16 78°; O2-C3-C7-C8 168°; hydrogen bond O4-H···O6 2.00 Å	5.0
4	C1-O2-C3-O4 -63°; O2-C3-O4-H13 89°; O2-C3-C5-O6 179°; C3-C5-O6-H16 -60°; O2-C3-C7-C8 -87°	7.4
5	C1-O2-C3-O4 56°; O2-C3-O4-H13 68°; O2-C3-C5-O6 -53°; C3-C5-O6-H16 49°; O2-C3-C7-C8 -175°	9.6

CO[C@](O)(CO)CC1CCC1

conformer	shape	ΔE (kJ/mol)
1	C1-O2-C3-O4 -67°; O2-C3-O4-H15 -59°; O2-C3-C5-O6 -61°; C3-C5-O6-H18 52°; O2-C3-C7-C8 172°	0.0
2	C1-O2-C3-O4 55°; O2-C3-O4-H15 70°; O2-C3-C5-O6 -54°; C3-C5-O6-H18 40°; O2-C3-C7-C8 178°; hydrogen bond O6-H···O2 2.28 Å	3.2
3	C1-O2-C3-O4 -66°; O2-C3-O4-H15 -60°; O2-C3-C5-O6 -48°; C3-C5-O6-H18 45°; O2-C3-C7-C8 58°; hydrogen bond O6-H···O2 2.13 Å	4.2
4	C1-O2-C3-O4 60°; O2-C3-O4-H15 72°; O2-C3-C5-O6 -174°; C3-C5-O6-H18 -57°; O2-C3-C7-C8 66°	4.3
5	C1-O2-C3-O4 66°; O2-C3-O4-H15 58°; O2-C3-C5-O6 79°; C3-C5-O6-H18 46°; O2-C3-C7-C8 64°; hydrogen bond O6-H···O4 2.13 Å	5.5

CO[C@](O)(CO)CCC#N

conformer	shape	ΔE (kJ/mol)
1	C1-O2-C3-O4 -56°; O2-C3-O4-H14 -77°; O2-C3-C5-O6 66°; C3-C5-O6-H17 -63°; O2-C3-C7-C8 50°; hydrogen bond O4-H···O6 2.18 Å	0.0
2	C1-O2-C3-O4 51°; O2-C3-O4-H14 69°; O2-C3-C5-O6 -51°; C3-C5-O6-H17 44°; O2-C3-C7-C8 -44°; hydrogen bond O6-H···O2 2.28 Å	1.9
3	C1-O2-C3-O4 -66°; O2-C3-O4-H14 -59°; O2-C3-C5-O6 -64°; C3-C5-O6-H17 56°; O2-C3-C7-C8 172°	6.3
4	C1-O2-C3-O4 -56°; O2-C3-O4-H14 -73°; O2-C3-C5-O6 63°; C3-C5-O6-H17 -62°; O2-C3-C7-C8 -117°; hydrogen bond O4-H···O6 2.22 Å	9.0
5	C1-O2-C3-O4 56°; O2-C3-O4-H14 61°; O2-C3-C5-O6 -59°; C3-C5-O6-H17 46°; O2-C3-C7-C8 176°	10.7